## Calculated conformers of N#CC[C@H]1CC[C@@H](Oc2ccccc2)C1=O (isolated molecules, atoms numbered as in the SMILES, hydrogens last, machine-learned potential, ±0.004 eV)

| conformer | shape | relative energy (eV) |
| --- | --- | --- |
| 1 | C2-C3-C4-C5 65°; C6-C7-O8-C9 -162°; C7-O8-C9-C10 165° | 0.000 |
| 2 | C2-C3-C4-C5 -53°; C6-C7-O8-C9 -172°; C7-O8-C9-C10 0° | 0.027 |
| 3 | C2-C3-C4-C5 65°; C6-C7-O8-C9 -78°; C7-O8-C9-C10 -2° | 0.036 |
| 4 | C2-C3-C4-C5 -47°; C6-C7-O8-C9 -158°; C7-O8-C9-C10 -16° | 0.058 |
| 5 | C2-C3-C4-C5 -50°; C6-C7-O8-C9 -77°; C7-O8-C9-C10 176° | 0.071 |